## Calculated reaction enthalpies from bond strengths (isolated molecules, 298.15 K, bond dissociation enthalpies in kJ/mol, from a machine-learned potential, ±2 kJ/mol)

COc1cc(NC(C)=O)n[nH]1 + ClCl -> COc1[nH]nc(NC(C)=O)c1Cl + Cl; broken C-H in COc1cc(NC(C)=O)n[nH]1 510.2, Cl-Cl in ClCl 242.0; formed C-Cl in COc1[nH]nc(NC(C)=O)c1Cl 407.3, H-Cl in Cl 431.1; ΔH 752.2 - 838.4 = -86.2 kJ/mol

COC(=O)C(C)(C)CBr + C -> CC + COC(=O)C(C)CBr; broken C-C in COC(=O)C(C)(C)CBr 333.3, C-H in C 438.0; formed C-C in CC 376.5, C-H in COC(=O)C(C)CBr 374.4; ΔH 771.3 - 750.9 = 20.4 kJ/mol

C[N+](C)([O-])CCc1ccc(Cl)cc1 + F -> FCc1ccc(Cl)cc1 + C[N+](C)(C)[O-]; broken C-C in C[N+](C)([O-])CCc1ccc(Cl)cc1 328.5, F-H in F 570.3; formed C-F in FCc1ccc(Cl)cc1 412.1, C-H in C[N+](C)(C)[O-] 424.2; ΔH 898.8 - 836.3 = 62.5 kJ/mol

CC(=O)Nc1ccc2ccc(C(C)C)nc2c1 + O -> CC(=O)NO + CC(C)c1ccc2ccccc2n1; broken N-C in CC(=O)Nc1ccc2ccc(C(C)C)nc2c1 460.1, O-H in O 496.4; formed N-O in CC(=O)NO 294.1, C-H in CC(C)c1ccc2ccccc2n1 471.2; ΔH 956.5 - 765.3 = 191.2 kJ/mol

CN(C)c1ncccc1C(N)=O + OO -> NO + CN(C)c1ncccc1C(=O)O; broken N-C in CN(C)c1ncccc1C(N)=O 415.0, O-O in OO 209.5; formed N-O in NO 265.9, C-O in CN(C)c1ncccc1C(=O)O 456.1; ΔH 624.5 - 722.0 = -97.5 kJ/mol